**Conformers (calculated, gas phase, atoms numbered as in the SMILES, hydrogens last, ±0.1 kcal/mol)**

CP(C)CS(=O)(=O)c1nc(/N=N/c2ncn(C(=O)O)n2)no1:

conformer	shape	relative energy (kcal/mol)
1	C1-P2-C4-S5 -39°; P2-C4-S5-O6 -172°; C4-S5-C8-N9 38°; N9-C10-N11-N12 -2°; N11-N12-C13-N14 1°; hydrogen bond O19-H···N20 2.03 Å	0.00
2	C1-P2-C4-S5 -39°; P2-C4-S5-O6 -36°; C4-S5-C8-N9 39°; N9-C10-N11-N12 2°; N11-N12-C13-N14 5°; hydrogen bond O19-H···N20 2.03 Å	0.05
3	C1-P2-C4-S5 88°; P2-C4-S5-O6 77°; C4-S5-C8-N9 18°; N9-C10-N11-N12 1°; N11-N12-C13-N14 2°; hydrogen bond O19-H···N20 2.03 Å	0.58
4	C1-P2-C4-S5 -88°; P2-C4-S5-O6 -175°; C4-S5-C8-N9 -46°; N9-C10-N11-N12 -148°; N11-N12-C13-N14 4°; hydrogen bond O19-H···N20 2.03 Å	0.65
5	C1-P2-C4-S5 87°; P2-C4-S5-O6 72°; C4-S5-C8-N9 -6°; N9-C10-N11-N12 3°; N11-N12-C13-N14 -164°; hydrogen bond O19-H···N20 2.02 Å	1.35

CP(C)CS(=O)(=O)c1nc(/N=N\c2ncn(C(=O)O)n2)no1:

conformer	shape	relative energy (kcal/mol)
1	C1-P2-C4-S5 -87°; P2-C4-S5-O6 -171°; C4-S5-C8-N9 136°; N9-C10-N11-N12 48°; N11-N12-C13-N14 41°; hydrogen bond O19-H···N20 2.03 Å	0.00
2	C1-P2-C4-S5 -164°; P2-C4-S5-O6 55°; C4-S5-C8-N9 117°; N9-C10-N11-N12 -40°; N11-N12-C13-N14 -47°; hydrogen bond O19-H···N20 2.04 Å	0.82
3	C1-P2-C4-S5 71°; P2-C4-S5-O6 -57°; C4-S5-C8-N9 41°; N9-C10-N11-N12 47°; N11-N12-C13-N14 -132°; hydrogen bond O19-H···N20 2.05 Å	1.22
4	C1-P2-C4-S5 -174°; P2-C4-S5-O6 72°; C4-S5-C8-N9 -13°; N9-C10-N11-N12 -122°; N11-N12-C13-N14 34°; hydrogen bond O19-H···N20 2.04 Å	1.31

CC(=O)NCC(=O)/C=C(/O)c1ccc(Cl)cc1:

conformer	shape	relative energy (kcal/mol)
1	C1-C2-N4-C5 -179°; C2-N4-C5-C6 179°; N4-C5-C6-O7 0°; C5-C6-C8-C9 176°; C8-C9-O10-H25 -171°	0.00
2	C1-C2-N4-C5 -178°; C2-N4-C5-C6 176°; N4-C5-C6-O7 1°; C5-C6-C8-C9 -176°; C8-C9-O10-H25 171°	0.03
3	C1-C2-N4-C5 167°; C2-N4-C5-C6 -62°; N4-C5-C6-O7 -20°; C5-C6-C8-C9 -152°; C8-C9-O10-H25 -167°	0.86
4	C1-C2-N4-C5 177°; C2-N4-C5-C6 -176°; N4-C5-C6-O7 -2°; C5-C6-C8-C9 0°; C8-C9-O10-H25 -179°	1.12
5	C1-C2-N4-C5 176°; C2-N4-C5-C6 -168°; N4-C5-C6-O7 6°; C5-C6-C8-C9 1°; C8-C9-O10-H25 -3°	1.23